**Geometry and vibrations of CP(C)[C@H]1NC(=O)[C@@H]1[C@H]1CO1, C7H12NO2P, calculated (isolated molecules, Å, at the energy minimum)**

Harmonic vibrations (cm^-1): 51, 62, 84, 118, 143, 184, 186, 210, 215, 260, 292, 348, 382, 408, 521, 549, 676, 685, 707, 731, 799, 816, 832, 871, 902, 917, 919, 961, 975, 1002, 1022, 1101, 1118, 1164, 1168, 1176, 1201, 1235, 1282, 1294, 1316, 1329, 1355, 1382, 1437, 1466, 1470, 1481, 1483, 1536, 1853, 3025, 3034, 3061, 3086, 3110, 3113, 3124, 3129, 3129, 3147, 3208, 3618
Zero-point energy: 487.2 kJ/mol
Entropy at 298.15 K (vibrations below 60 cm^-1 counted as 60): 460.3 J/(mol K)
Rotational constants (GHz): 1.360, 0.713, 0.568

23
CP(C)[C@H]1NC(=O)[C@@H]1[C@H]1CO1 C7H12NO2P
C 0.932 2.723 -0.381
P 1.230 1.119 0.461
C 2.382 0.363 -0.749
C -0.349 0.282 0.003
N -0.697 0.140 -1.423
C -0.848 -1.221 -1.379
O -1.226 -2.032 -2.180
C -0.375 -1.268 0.088
C -1.347 -1.891 1.042
C -1.580 -1.330 2.369
O -2.534 -1.148 1.315
H 0.105 3.244 0.100
H 1.819 3.349 -0.292
H 0.706 2.587 -1.440
H 1.958 0.335 -1.753
H 3.295 0.957 -0.764
H 2.651 -0.646 -0.442
H -1.164 0.723 0.580
H -1.092 0.801 -2.071
H 0.606 -1.733 0.192
H -1.517 -2.950 0.889
H -1.046 -0.433 2.660
H -1.910 -1.972 3.175